Bonds broken and formed (calculated, gas phase, 298.15 K, bond dissociation enthalpies in kcal/mol, ±0.5 kcal/mol)

C=CC1CCCC1[N+](=O)[O-] + CCl -> C + C=CC1CCCC1(Cl)[N+](=O)[O-]; broken H-C in C=CC1CCCC1[N+](=O)[O-] 93.2, C-Cl in CCl 83.6; formed H-C in C 104.7, C-Cl in C=CC1CCCC1(Cl)[N+](=O)[O-] 73.3; ΔH 176.8 - 178.0 = -1.2 kcal/mol